## Tautomeric equilibria (calculated, gas phase, 298.15 K, from a machine-learned potential, ±0.9 kcal/mol)

tautomer A	tautomer B	ΔH (A to B) (kcal/mol)	ΔG (A to B) (kcal/mol)
N=C(O)c1ncncc1C(O)c1ccc2onnc2c1	NC(=O)c1ncncc1C(O)c1ccc2onnc2c1	-11.4	-12.0
N=C(O)c1ncsc1C(=O)Nc1ccccc1	NC(=O)c1ncsc1C(=O)Nc1ccccc1	-12.3	-12.8
NC(=O)c1ncsc1C(O)=Nc1ccccc1	NC(=O)c1ncsc1C(=O)Nc1ccccc1	-11.5	-11.4
N=C(O)c1ncsc1C(O)=Nc1ccccc1	NC(=O)c1ncsc1C(=O)Nc1ccccc1	-23.0	-23.2
NC(=O)c1nncc(N=C(O)c2ncnc(C=O)n2)n1	NC(=O)c1nncc(NC(=O)c2ncnc(C=O)n2)n1	-9.1	-9.5
N=C(O)c1nc(=NC(=O)c2ncnc(C=O)n2)cn[nH]1	NC(=O)c1nncc(NC(=O)c2ncnc(C=O)n2)n1	-19.1	-19.8
N=C(O)c1nncc(NC(=O)c2ncnc(C=O)n2)n1	NC(=O)c1nncc(NC(=O)c2ncnc(C=O)n2)n1	-12.0	-12.6
N=C(O)c1nncc(=NC(=O)c2ncnc(C=O)n2)[nH]1	NC(=O)c1nncc(NC(=O)c2ncnc(C=O)n2)n1	-22.8	-23.3
N=C(O)c1nncc2cnc(C=O)nc12	NC(=O)c1nncc2cnc(C=O)nc12	-11.2	-11.9